Reaction thermochemistry (calculated, isolated molecules, 298.15 K, ±1 kcal/mol):

reaction: type | ΔH (kcal/mol) | Gibbs energy of reaction (kcal/mol) | log10 K
COC1SCC(OC(F)(F)F)C1Oc1ccnnn1 + O[N+](=O)[O-] ⇌ COC1SCC(OC(F)(F)F)C1Oc1cc([N+](=O)[O-])nnn1 + O: nitration of the aromatic ring with nitric acid | -20.0 | -18.1 | 13.3
COC1SCC(OC(F)(F)F)C1Oc1ccnnn1 + ClCl ⇌ COC1SCC(OC(F)(F)F)C1Oc1cc(Cl)nnn1 + Cl: chlorination of the aromatic ring | -28.5 | -27.6 | 20.2
COC1SCC(OC(F)(F)F)C1Oc1ccnnn1 + ClCl ⇌ COC1SC(Cl)C(OC(F)(F)F)C1Oc1ccnnn1 + Cl: chlorination of a saturated carbon | -26.1 | -25.1 | 18.4
COC1SCC(OC(F)(F)F)C1Oc1ccnnn1 + OO ⇌ COC1C(Oc2ccnnn2)C(OC(F)(F)F)CS1=O + O: oxidation of the sulfur atom with hydrogen peroxide | -46.7 | -45.4 | 33.3
COC1SCC(OC(F)(F)F)C1Oc1ccnnn1 + ClCl ⇌ COC1(Cl)SCC(OC(F)(F)F)C1Oc1ccnnn1 + Cl: chlorination of a saturated carbon | -27.3 | -26.2 | 19.2
COC1SCC(OC(F)(F)F)C1Oc1ccnnn1 + ClCl ⇌ COC1SCC(OC(F)(F)F)C1Oc1nnncc1Cl + Cl: chlorination of the aromatic ring | -26.1 | -25.2 | 18.5
COC1SCC(OC(F)(F)F)C1Oc1ccnnn1 + O[N+](=O)[O-] ⇌ COC1SCC(OC(F)(F)F)C1Oc1nnncc1[N+](=O)[O-] + O: nitration of the aromatic ring with nitric acid | -17.6 | -15.7 | 11.5